**C48 fullerenes with a closed shell (±17 kJ/mol), computed**

cage	pairs of pentagons that share an edge	roundness (shortest over longest axis)	energy above the lowest C48 cage with a closed shell (kJ/mol)
C48 no. 196	7	0.90	13
C48 no. 169	8	0.79	69
C48 no. 193	8	0.79	118
C48 no. 85	9	0.73	182
C48 no. 145	9	0.87	203
C48 no. 88	9	0.73	205
C48 no. 103	10	0.80	214
C48 no. 159	9	0.76	219
C48 no. 42	10	0.71	242
C48 no. 113	10	0.76	246
C48 no. 102	10	0.76	258
C48 no. 157	10	0.69	274
C48 no. 84	10	0.73	278
C48 no. 191	9	0.72	283
C48 no. 72	10	0.71	299
C48 no. 34	11	0.67	347
C48 no. 117	10	0.68	349
C48 no. 22	11	0.68	360
C48 no. 37	11	0.68	376
C48 no. 66	11	0.65	386
C48 no. 101	11	0.68	395
C48 no. 48	11	0.70	416
C48 no. 79	11	0.65	417
C48 no. 21	12	0.66	420
C48 no. 144	12	0.74	439
C48 no. 23	12	0.63	450
C48 no. 120	11	0.65	459
C48 no. 86	11	0.68	490
C48 no. 18	12	0.61	491
C48 no. 1	16	0.54	802

* * *

**C48 fullerenes with a closed shell (±4 kcal/mol)**

| cage | pairs of pentagons that share an edge | roundness (shortest over longest axis) | energy above the lowest C48 cage with a closed shell (kcal/mol) |
| --- | --- | --- | --- |
| C48 no. 139 | 8 | 0.83 | 10.5 |
| C48 no. 198 | 8 | 0.77 | 28.6 |
| C48 no. 185 | 9 | 0.83 | 40.1 |
| C48 no. 90 | 9 | 0.76 | 45.4 |
| C48 no. 82 | 9 | 0.69 | 46.4 |
| C48 no. 121 | 10 | 0.71 | 73.0 |
| C48 no. 109 | 11 | 0.73 | 79.7 |
| C48 no. 112 | 11 | 0.73 | 81.4 |
| C48 no. 98 | 11 | 0.70 | 82.2 |
| C48 no. 114 | 11 | 0.66 | 104.8 |
| C48 no. 115 | 11 | 0.64 | 111.0 |
| C48 no. 3 | 14 | 0.57 | 149.7 |

* * *

**C60 fullerenes with a closed shell (from a machine-learned potential, ±17 kJ/mol)**

- C60 no. 1611: pairs of pentagons that share an edge 7, roundness (shortest over longest axis) 0.72, energy above the lowest C60 cage with a closed shell 631 kJ/mol
- C60 no. 338: pairs of pentagons that share an edge 10, roundness (shortest over longest axis) 0.57, energy above the lowest C60 cage with a closed shell 1008 kJ/mol
- C60 no. 1684: pairs of pentagons that share an edge 6, roundness (shortest over longest axis) 0.83, energy above the lowest C60 cage with a closed shell 599 kJ/mol
- C60 no. 1467: pairs of pentagons that share an edge 7, roundness (shortest over longest axis) 0.72, energy above the lowest C60 cage with a closed shell 679 kJ/mol
- C60 no. 930: pairs of pentagons that share an edge 6, roundness (shortest over longest axis) 0.71, energy above the lowest C60 cage with a closed shell 557 kJ/mol
- C60 no. 93: pairs of pentagons that share an edge 11, roundness (shortest over longest axis) 0.56, energy above the lowest C60 cage with a closed shell 1037 kJ/mol
- C60 no. 259: pairs of pentagons that share an edge 9, roundness (shortest over longest axis) 0.72, energy above the lowest C60 cage with a closed shell 774 kJ/mol
- C60 no. 966: pairs of pentagons that share an edge 7, roundness (shortest over longest axis) 0.75, energy above the lowest C60 cage with a closed shell 607 kJ/mol
- C60 no. 206: pairs of pentagons that share an edge 12, roundness (shortest over longest axis) 0.65, energy above the lowest C60 cage with a closed shell 1024 kJ/mol
- C60 no. 336: pairs of pentagons that share an edge 9, roundness (shortest over longest axis) 0.63, energy above the lowest C60 cage with a closed shell 854 kJ/mol
- C60 no. 671: pairs of pentagons that share an edge 8, roundness (shortest over longest axis) 0.67, energy above the lowest C60 cage with a closed shell 803 kJ/mol
- C60 no. 865: pairs of pentagons that share an edge 9, roundness (shortest over longest axis) 0.66, energy above the lowest C60 cage with a closed shell 960 kJ/mol
- C60 no. 399: pairs of pentagons that share an edge 10, roundness (shortest over longest axis) 0.59, energy above the lowest C60 cage with a closed shell 1006 kJ/mol
- C60 no. 370: pairs of pentagons that share an edge 8, roundness (shortest over longest axis) 0.64, energy above the lowest C60 cage with a closed shell 738 kJ/mol
- C60 no. 1047: pairs of pentagons that share an edge 10, roundness (shortest over longest axis) 0.69, energy above the lowest C60 cage with a closed shell 984 kJ/mol
- C60 no. 1129: pairs of pentagons that share an edge 8, roundness (shortest over longest axis) 0.63, energy above the lowest C60 cage with a closed shell 829 kJ/mol
- C60 no. 243: pairs of pentagons that share an edge 11, roundness (shortest over longest axis) 0.56, energy above the lowest C60 cage with a closed shell 1163 kJ/mol
- C60 no. 732: pairs of pentagons that share an edge 9, roundness (shortest over longest axis) 0.63, energy above the lowest C60 cage with a closed shell 1006 kJ/mol
- C60 no. 868: pairs of pentagons that share an edge 6, roundness (shortest over longest axis) 0.77, energy above the lowest C60 cage with a closed shell 566 kJ/mol
- C60 no. 85: pairs of pentagons that share an edge 10, roundness (shortest over longest axis) 0.59, energy above the lowest C60 cage with a closed shell 932 kJ/mol

* * *

**Isomers of C60 with a closed shell (machine-learned potential, ±0.17 eV)**

cage,pairs of pentagons that share an edge,roundness (shortest over longest axis),energy above the lowest C60 cage with a closed shell (eV)
C60 no. 1061,9,0.85,8.04
C60 no. 1286,8,0.64,9.48
C60 no. 1283,6,0.66,6.69
C60 no. 1217,9,0.62,10.59
C60 no. 852,7,0.71,6.83
C60 no. 514,9,0.64,9.20
C60 no. 570,8,0.75,6.93
C60 no. 332,11,0.56,10.96
C60 no. 1810,4,0.84,3.33
C60 no. 959,8,0.81,6.92
C60 no. 951,9,0.73,8.18
C60 no. 1001,8,0.67,8.22